Proton affinities of C=Cc1ccccc1S(C)(=O)=O, computed (gas phase, 298.15 K, machine-learned potential, ±2 kJ/mol):

| ion formed | atom | proton affinity (kJ/mol) |
| --- | --- | --- |
| C=Cc1ccccc1S(C)(=O)=[OH+] | O | 827.0 |